Calculated positions (Å) and forces (eV/Å, ±0.009), one bond to hydrogen stretched or pressed. Atoms in the order of the SMILES, hydrogens last

molecule                       bond    relaxed length (Å)  length (Å)  force on H, away from its neighbour (eV/Å)  energy above the relaxed shape (eV)
O=[N+]([O-])CC[C@@H](Br)C(F)F  C4–H11  1.085               1.411       -4.677                                      1.025

# O=[N+]([O-])CC[C@@H](Br)C(F)F

O1: at (0.358, -2.883, -0.787); force (0.077, 0.042, -0.044)
N2: at (0.279, -2.220, 0.234); force (-0.065, 0.071, 0.419)
O3: at (-0.552, -2.376, 1.118); force (-0.035, -0.048, -0.088)
C4: at (1.235, -1.084, 0.387); force (0.419, 0.621, 3.756)
C5: at (0.676, 0.135, -0.325); force (0.074, 0.029, 0.356)
C6: at (-0.591, 0.683, 0.307); force (-0.024, 0.034, 0.007)
Br7: at (-0.233, 1.433, 2.064); force (-0.034, 0.030, -0.007)
C8: at (-1.224, 1.769, -0.540); force (0.013, -0.014, 0.015)
F9: at (-0.313, 2.715, -0.866); force (0.013, 0.007, -0.006)
F10: at (-1.651, 1.208, -1.701); force (0.004, -0.008, -0.004)
H11: at (1.388, -0.869, 1.773); force (-0.491, -0.704, -4.598)
H12: at (2.164, -1.408, -0.071); force (0.067, 0.017, 0.211)
H13: at (0.463, -0.124, -1.363); force (-0.009, -0.067, -0.020)
H14: at (1.440, 0.910, -0.327); force (0.000, -0.013, -0.004)
H15: at (-1.336, -0.092, 0.472); force (0.007, 0.001, 0.002)
H16: at (-2.068, 2.252, -0.055); force (-0.018, 0.003, 0.005)